Bond dissociation enthalpies (computed, gas phase, 298.15 K, some bonds left out, machine-learned potential, ±2 kJ/mol)

**CC(N)C(=O)OC[N+](=O)[O-]**

{"bond": "C-N", "radicals_formed": "[CH2]OC(=O)C(C)N + O=[N+][O-]", "bond_dissociation_enthalpy_kj_per_mol": 248}
{"bond": "C-C", "radicals_formed": "methyl radical ([CH3]) + N[CH]C(=O)OC[N+](=O)[O-]", "bond_dissociation_enthalpy_kj_per_mol": 294}
{"bond": "C-H", "radicals_formed": "C[C](N)C(=O)OC[N+](=O)[O-] + hydrogen atom ([H])", "bond_dissociation_enthalpy_kj_per_mol": 325}
{"bond": "C-N", "radicals_formed": "C[CH]C(=O)OC[N+](=O)[O-] + amino radical ([NH2])", "bond_dissociation_enthalpy_kj_per_mol": 333}
{"bond": "C-C", "radicals_formed": "C[CH]N + O=[C]OC[N+](=O)[O-]", "bond_dissociation_enthalpy_kj_per_mol": 378}
{"bond": "C-O", "radicals_formed": "CC(N)[C]=O + [O]C[N+](=O)[O-]", "bond_dissociation_enthalpy_kj_per_mol": 413}
{"bond": "C-H", "radicals_formed": "CC(N)C(=O)O[CH][N+](=O)[O-] + hydrogen atom ([H])", "bond_dissociation_enthalpy_kj_per_mol": 416}
{"bond": "N-H", "radicals_formed": "CC([NH])C(=O)OC[N+](=O)[O-] + hydrogen atom ([H])", "bond_dissociation_enthalpy_kj_per_mol": 426}
{"bond": "C-H", "radicals_formed": "[CH2]C(N)C(=O)OC[N+](=O)[O-] + hydrogen atom ([H])", "bond_dissociation_enthalpy_kj_per_mol": 430}

**CC(N)C(=O)OCc1ccccc1**

{"bond": "C-C", "radicals_formed": "methyl radical ([CH3]) + N[CH]C(=O)OCc1ccccc1", "bond_dissociation_enthalpy_kj_per_mol": 299}
{"bond": "C-H", "radicals_formed": "C[C](N)C(=O)OCc1ccccc1 + hydrogen atom ([H])", "bond_dissociation_enthalpy_kj_per_mol": 332}
{"bond": "C-N", "radicals_formed": "C[CH]C(=O)OCc1ccccc1 + amino radical ([NH2])", "bond_dissociation_enthalpy_kj_per_mol": 336}
{"bond": "C-C", "radicals_formed": "C[CH]N + O=[C]OCc1ccccc1", "bond_dissociation_enthalpy_kj_per_mol": 362}
{"bond": "C-H", "radicals_formed": "CC(N)C(=O)O[CH]c1ccccc1 + hydrogen atom ([H])", "bond_dissociation_enthalpy_kj_per_mol": 362}
{"bond": "C-O", "radicals_formed": "CC(N)[C]=O + [O]Cc1ccccc1", "bond_dissociation_enthalpy_kj_per_mol": 417}
{"bond": "N-H", "radicals_formed": "CC([NH])C(=O)OCc1ccccc1 + hydrogen atom ([H])", "bond_dissociation_enthalpy_kj_per_mol": 423}
{"bond": "C-C", "radicals_formed": "[CH2]OC(=O)C(C)N + phenyl radical ([c]1ccccc1)", "bond_dissociation_enthalpy_kj_per_mol": 428}
{"bond": "C-H", "radicals_formed": "[CH2]C(N)C(=O)OCc1ccccc1 + hydrogen atom ([H])", "bond_dissociation_enthalpy_kj_per_mol": 429}
{"bond": "C-H", "radicals_formed": "CC(N)C(=O)OCc1c[c]ccc1 + hydrogen atom ([H])", "bond_dissociation_enthalpy_kj_per_mol": 472}
{"bond": "C-H", "radicals_formed": "CC(N)C(=O)OCc1cc[c]cc1 + hydrogen atom ([H])", "bond_dissociation_enthalpy_kj_per_mol": 472}
{"bond": "C-H", "radicals_formed": "CC(N)C(=O)OCc1[c]cccc1 + hydrogen atom ([H])", "bond_dissociation_enthalpy_kj_per_mol": 472}

**CCC(N)C(=O)OC**

{"bond": "C-C", "radicals_formed": "ethyl radical ([CH2]C) + COC(=O)[CH]N", "bond_dissociation_enthalpy_kj_per_mol": 294}
{"bond": "C-H", "radicals_formed": "CC[C](N)C(=O)OC + hydrogen atom ([H])", "bond_dissociation_enthalpy_kj_per_mol": 333}
{"bond": "C-N", "radicals_formed": "CC[CH]C(=O)OC + amino radical ([NH2])", "bond_dissociation_enthalpy_kj_per_mol": 337}
{"bond": "C-C", "radicals_formed": "CC[CH]N + CO[C]=O", "bond_dissociation_enthalpy_kj_per_mol": 364}
{"bond": "C-C", "radicals_formed": "methyl radical ([CH3]) + [CH2]C(N)C(=O)OC", "bond_dissociation_enthalpy_kj_per_mol": 378}
{"bond": "C-H", "radicals_formed": "[CH2]OC(=O)C(N)CC + hydrogen atom ([H])", "bond_dissociation_enthalpy_kj_per_mol": 416}
{"bond": "C-O", "radicals_formed": "CCC(N)[C]=O + methoxy radical (C[O])", "bond_dissociation_enthalpy_kj_per_mol": 417}
{"bond": "C-H", "radicals_formed": "C[CH]C(N)C(=O)OC + hydrogen atom ([H])", "bond_dissociation_enthalpy_kj_per_mol": 417}
{"bond": "N-H", "radicals_formed": "CCC([NH])C(=O)OC + hydrogen atom ([H])", "bond_dissociation_enthalpy_kj_per_mol": 422}
{"bond": "C-H", "radicals_formed": "[CH2]CC(N)C(=O)OC + hydrogen atom ([H])", "bond_dissociation_enthalpy_kj_per_mol": 425}

**CCC(N)C(=O)OCC(=O)O**

{"bond": "C-C", "radicals_formed": "ethyl radical ([CH2]C) + N[CH]C(=O)OCC(=O)O", "bond_dissociation_enthalpy_kj_per_mol": 290}
{"bond": "C-H", "radicals_formed": "CC[C](N)C(=O)OCC(=O)O + hydrogen atom ([H])", "bond_dissociation_enthalpy_kj_per_mol": 326}
{"bond": "C-N", "radicals_formed": "CC[CH]C(=O)OCC(=O)O + amino radical ([NH2])", "bond_dissociation_enthalpy_kj_per_mol": 333}
{"bond": "C-C", "radicals_formed": "CC[CH]N + O=[C]OCC(=O)O", "bond_dissociation_enthalpy_kj_per_mol": 368}
{"bond": "C-C", "radicals_formed": "[CH2]OC(=O)C(N)CC + O=[C]O", "bond_dissociation_enthalpy_kj_per_mol": 373}
{"bond": "C-C", "radicals_formed": "methyl radical ([CH3]) + [CH2]C(N)C(=O)OCC(=O)O", "bond_dissociation_enthalpy_kj_per_mol": 378}
{"bond": "C-H", "radicals_formed": "CCC(N)C(=O)O[CH]C(=O)O + hydrogen atom ([H])", "bond_dissociation_enthalpy_kj_per_mol": 388}
{"bond": "C-H", "radicals_formed": "C[CH]C(N)C(=O)OCC(=O)O + hydrogen atom ([H])", "bond_dissociation_enthalpy_kj_per_mol": 413}
{"bond": "C-O", "radicals_formed": "CCC(N)[C]=O + [O]CC(=O)O", "bond_dissociation_enthalpy_kj_per_mol": 417}
{"bond": "C-H", "radicals_formed": "[CH2]CC(N)C(=O)OCC(=O)O + hydrogen atom ([H])", "bond_dissociation_enthalpy_kj_per_mol": 418}
{"bond": "N-H", "radicals_formed": "CCC([NH])C(=O)OCC(=O)O + hydrogen atom ([H])", "bond_dissociation_enthalpy_kj_per_mol": 421}
{"bond": "C-O", "radicals_formed": "CCC(N)C(=O)OC[C]=O + hydroxyl radical ([OH])", "bond_dissociation_enthalpy_kj_per_mol": 453}
{"bond": "O-H", "radicals_formed": "CCC(N)C(=O)OCC([O])=O + hydrogen atom ([H])", "bond_dissociation_enthalpy_kj_per_mol": 461}

**CCC(N)C(=O)OCC(C)=O**

{"bond": "C-C", "radicals_formed": "ethyl radical ([CH2]C) + CC(=O)COC(=O)[CH]N", "bond_dissociation_enthalpy_kj_per_mol": 295}
{"bond": "C-H", "radicals_formed": "CC[C](N)C(=O)OCC(C)=O + hydrogen atom ([H])", "bond_dissociation_enthalpy_kj_per_mol": 335}
{"bond": "C-N", "radicals_formed": "CC[CH]C(=O)OCC(C)=O + amino radical ([NH2])", "bond_dissociation_enthalpy_kj_per_mol": 340}
{"bond": "C-C", "radicals_formed": "[CH2]OC(=O)C(N)CC + acetyl radical (C[C]=O)", "bond_dissociation_enthalpy_kj_per_mol": 344}
{"bond": "C-C", "radicals_formed": "CCC(N)C(=O)OC[C]=O + methyl radical ([CH3])", "bond_dissociation_enthalpy_kj_per_mol": 359}
{"bond": "C-C", "radicals_formed": "CC[CH]N + CC(=O)CO[C]=O", "bond_dissociation_enthalpy_kj_per_mol": 373}
{"bond": "C-C", "radicals_formed": "methyl radical ([CH3]) + [CH2]C(N)C(=O)OCC(C)=O", "bond_dissociation_enthalpy_kj_per_mol": 380}
{"bond": "C-H", "radicals_formed": "CCC(N)C(=O)O[CH]C(C)=O + hydrogen atom ([H])", "bond_dissociation_enthalpy_kj_per_mol": 387}
{"bond": "C-H", "radicals_formed": "[CH2]C(=O)COC(=O)C(N)CC + hydrogen atom ([H])", "bond_dissociation_enthalpy_kj_per_mol": 405}
{"bond": "C-O", "radicals_formed": "CCC(N)[C]=O + CC(=O)C[O]", "bond_dissociation_enthalpy_kj_per_mol": 415}
{"bond": "C-H", "radicals_formed": "C[CH]C(N)C(=O)OCC(C)=O + hydrogen atom ([H])", "bond_dissociation_enthalpy_kj_per_mol": 420}
{"bond": "N-H", "radicals_formed": "CCC([NH])C(=O)OCC(C)=O + hydrogen atom ([H])", "bond_dissociation_enthalpy_kj_per_mol": 422}
{"bond": "C-H", "radicals_formed": "[CH2]CC(N)C(=O)OCC(C)=O + hydrogen atom ([H])", "bond_dissociation_enthalpy_kj_per_mol": 423}

**CCC(N)C(=O)OCC(C)C**

{"bond": "C-C", "radicals_formed": "ethyl radical ([CH2]C) + CC(C)COC(=O)[CH]N", "bond_dissociation_enthalpy_kj_per_mol": 296}
{"bond": "C-H", "radicals_formed": "CC[C](N)C(=O)OCC(C)C + hydrogen atom ([H])", "bond_dissociation_enthalpy_kj_per_mol": 336}
{"bond": "C-N", "radicals_formed": "CC[CH]C(=O)OCC(C)C + amino radical ([NH2])", "bond_dissociation_enthalpy_kj_per_mol": 338}
{"bond": "C-C", "radicals_formed": "CC[CH]N + CC(C)CO[C]=O", "bond_dissociation_enthalpy_kj_per_mol": 364}
{"bond": "C-C", "radicals_formed": "[CH2]OC(=O)C(N)CC + isopropyl radical (C[CH]C)", "bond_dissociation_enthalpy_kj_per_mol": 372}
{"bond": "C-C", "radicals_formed": "C[CH]COC(=O)C(N)CC + methyl radical ([CH3])", "bond_dissociation_enthalpy_kj_per_mol": 376}
{"bond": "C-C", "radicals_formed": "methyl radical ([CH3]) + [CH2]C(N)C(=O)OCC(C)C", "bond_dissociation_enthalpy_kj_per_mol": 379}
{"bond": "C-H", "radicals_formed": "CCC(N)C(=O)OC[C](C)C + hydrogen atom ([H])", "bond_dissociation_enthalpy_kj_per_mol": 409}
{"bond": "C-H", "radicals_formed": "CCC(N)C(=O)O[CH]C(C)C + hydrogen atom ([H])", "bond_dissociation_enthalpy_kj_per_mol": 415}
{"bond": "C-O", "radicals_formed": "CCC(N)[C]=O + CC(C)C[O]", "bond_dissociation_enthalpy_kj_per_mol": 417}
{"bond": "C-H", "radicals_formed": "C[CH]C(N)C(=O)OCC(C)C + hydrogen atom ([H])", "bond_dissociation_enthalpy_kj_per_mol": 418}
{"bond": "N-H", "radicals_formed": "CCC([NH])C(=O)OCC(C)C + hydrogen atom ([H])", "bond_dissociation_enthalpy_kj_per_mol": 423}
{"bond": "C-H", "radicals_formed": "[CH2]CC(N)C(=O)OCC(C)C + hydrogen atom ([H])", "bond_dissociation_enthalpy_kj_per_mol": 425}
{"bond": "C-H", "radicals_formed": "[CH2]C(C)COC(=O)C(N)CC + hydrogen atom ([H])", "bond_dissociation_enthalpy_kj_per_mol": 427}

**CCC(N)C(=O)OCC(F)(F)F**

{"bond": "C-C", "radicals_formed": "ethyl radical ([CH2]C) + N[CH]C(=O)OCC(F)(F)F", "bond_dissociation_enthalpy_kj_per_mol": 291}
{"bond": "C-H", "radicals_formed": "CC[C](N)C(=O)OCC(F)(F)F + hydrogen atom ([H])", "bond_dissociation_enthalpy_kj_per_mol": 330}
{"bond": "C-N", "radicals_formed": "CC[CH]C(=O)OCC(F)(F)F + amino radical ([NH2])", "bond_dissociation_enthalpy_kj_per_mol": 336}
{"bond": "C-C", "radicals_formed": "CC[CH]N + O=[C]OCC(F)(F)F", "bond_dissociation_enthalpy_kj_per_mol": 371}
{"bond": "C-C", "radicals_formed": "methyl radical ([CH3]) + [CH2]C(N)C(=O)OCC(F)(F)F", "bond_dissociation_enthalpy_kj_per_mol": 379}
{"bond": "C-C", "radicals_formed": "[CH2]OC(=O)C(N)CC + F[C](F)F", "bond_dissociation_enthalpy_kj_per_mol": 404}
{"bond": "C-O", "radicals_formed": "CCC(N)[C]=O + [O]CC(F)(F)F", "bond_dissociation_enthalpy_kj_per_mol": 415}
{"bond": "C-H", "radicals_formed": "CCC(N)C(=O)O[CH]C(F)(F)F + hydrogen atom ([H])", "bond_dissociation_enthalpy_kj_per_mol": 418}
{"bond": "C-H", "radicals_formed": "C[CH]C(N)C(=O)OCC(F)(F)F + hydrogen atom ([H])", "bond_dissociation_enthalpy_kj_per_mol": 419}
{"bond": "C-H", "radicals_formed": "[CH2]CC(N)C(=O)OCC(F)(F)F + hydrogen atom ([H])", "bond_dissociation_enthalpy_kj_per_mol": 424}
{"bond": "N-H", "radicals_formed": "CCC([NH])C(=O)OCC(F)(F)F + hydrogen atom ([H])", "bond_dissociation_enthalpy_kj_per_mol": 426}
{"bond": "C-F", "radicals_formed": "CCC(N)C(=O)OC[C](F)F + fluorine atom ([F])", "bond_dissociation_enthalpy_kj_per_mol": 531}

**CCC(N)C(=O)OCC1CC1**

{"bond": "C-C", "radicals_formed": "ethyl radical ([CH2]C) + N[CH]C(=O)OCC1CC1", "bond_dissociation_enthalpy_kj_per_mol": 296}
{"bond": "C-H", "radicals_formed": "CC[C](N)C(=O)OCC1CC1 + hydrogen atom ([H])", "bond_dissociation_enthalpy_kj_per_mol": 338}
{"bond": "C-N", "radicals_formed": "CC[CH]C(=O)OCC1CC1 + amino radical ([NH2])", "bond_dissociation_enthalpy_kj_per_mol": 339}
{"bond": "C-C", "radicals_formed": "CC[CH]N + O=[C]OCC1CC1", "bond_dissociation_enthalpy_kj_per_mol": 363}
{"bond": "C-C", "radicals_formed": "methyl radical ([CH3]) + [CH2]C(N)C(=O)OCC1CC1", "bond_dissociation_enthalpy_kj_per_mol": 379}
{"bond": "C-H", "radicals_formed": "CCC(N)C(=O)O[CH]C1CC1 + hydrogen atom ([H])", "bond_dissociation_enthalpy_kj_per_mol": 408}
{"bond": "C-C", "radicals_formed": "[CH2]OC(=O)C(N)CC + [CH]1CC1", "bond_dissociation_enthalpy_kj_per_mol": 415}
{"bond": "C-O", "radicals_formed": "CCC(N)[C]=O + [O]CC1CC1", "bond_dissociation_enthalpy_kj_per_mol": 416}
{"bond": "C-H", "radicals_formed": "C[CH]C(N)C(=O)OCC1CC1 + hydrogen atom ([H])", "bond_dissociation_enthalpy_kj_per_mol": 417}
{"bond": "N-H", "radicals_formed": "CCC([NH])C(=O)OCC1CC1 + hydrogen atom ([H])", "bond_dissociation_enthalpy_kj_per_mol": 421}
{"bond": "C-H", "radicals_formed": "[CH2]CC(N)C(=O)OCC1CC1 + hydrogen atom ([H])", "bond_dissociation_enthalpy_kj_per_mol": 424}
{"bond": "C-H", "radicals_formed": "CCC(N)C(=O)OC[C]1CC1 + hydrogen atom ([H])", "bond_dissociation_enthalpy_kj_per_mol": 449}
{"bond": "C-H", "radicals_formed": "CCC(N)C(=O)OCC1[CH]C1 + hydrogen atom ([H])", "bond_dissociation_enthalpy_kj_per_mol": 456}